Computed reaction thermochemistry (gas phase, 298.15 K, ±0.03 eV):

reaction: reaction enthalpy (eV) | Gibbs energy of reaction (eV)
O=C1NCC1O + chlorine, ClCl -> O=C1NCC1(O)Cl + hydrogen chloride, Cl: -1.389 | -1.353
C1=C(C2CC2)C1 + hydrogen chloride, Cl -> ClC1(C2CC2)CC1: -1.645 | -1.135
COCCC(=S)OC + chlorine, ClCl -> COC(=S)CC(Cl)OC + hydrogen chloride, Cl: -1.487 | -1.456
COc1ccc(N(C)C)s1 + chlorine, ClCl -> COc1cc(Cl)c(N(C)C)s1 + hydrogen chloride, Cl: -1.211 | -1.195
COc1cccc(OC(C)=O)n1 + water, O -> acetic acid, CC(=O)O + COc1cccc(O)n1: -0.278 | -0.323
C=Cc1ccc(OC)s1 + water, O -> COc1ccc(CCO)s1: -0.273 | 0.208